**Isomers (calculated, gas phase, 298.15 K)**

C17H33N3O3S (±1 kcal/mol):

{"isomer": "CC(C)[C@@H]1CCC[C@@](S)(OC(=O)N[C@@H]2CC[C@H](NN)C2)[C@@H]1CCO", "enthalpy_above_the_lowest_of_these_kcal_per_mol": 0.0}
{"isomer": "N[C@@H](/C=C(\\O)C1CCNCC1)C[C@@H](CCS(N)(=O)=O)C1CCCC1", "enthalpy_above_the_lowest_of_these_kcal_per_mol": 5.6}
{"isomer": "C[C@@H]1CCC[C@@]2(S(=O)(=O)N[C@H]3CCCN3)CCCC[C@]2(NO)[C@H]1C", "enthalpy_above_the_lowest_of_these_kcal_per_mol": 40.0}

C4H9NOS (±0.17 kcal/mol):

{"isomer": "CS/C=C/[C@@H](N)O", "enthalpy_above_the_lowest_of_these_kcal_per_mol": 0.0}
{"isomer": "CS/C=C\\[C@@H](N)O", "enthalpy_above_the_lowest_of_these_kcal_per_mol": 0.2}